**Vibrations (computed, gas phase, harmonic)**

C=C[C@H](C=O)O/C=C\SC, C7H10O2S:

Vibrational wavenumbers, cm⁻¹: 16, 36, 48, 72, 105, 118, 170, 190, 248, 271, 337, 376, 447, 528, 584, 638, 672, 724, 748, 812, 881, 901, 960, 978, 992, 1016, 1017, 1044, 1087, 1105, 1176, 1247, 1270, 1318, 1341, 1358, 1380, 1399, 1448, 1479, 1493, 1676, 1690, 1785, 2944, 3023, 3050, 3141, 3152, 3162, 3163, 3182, 3204, 3260
Zero-point energy: 4.244 eV
Entropy at 298.15 K (vibrations below 60 cm^-1 counted as 60): 463.4 J/(mol K)
Rotational constants (GHz): 1.910, 0.562, 0.492

C=C[C@H](C=O)O/C=C\c1ccc(Cl)cc1, C12H11ClO2:

Vibrational wavenumbers, cm⁻¹: 15, 27, 54, 57, 82, 104, 120, 161, 231, 264, 266, 325, 347, 375, 394, 416, 445, 502, 562, 598, 629, 638, 645, 721, 761, 771, 835, 839, 853, 899, 931, 956, 966, 986, 1010, 1018, 1034, 1047, 1087, 1108, 1122, 1127, 1179, 1203, 1225, 1272, 1284, 1316, 1319, 1340, 1348, 1394, 1431, 1449, 1458, 1531, 1608, 1643, 1692, 1706, 1786, 2944, 3030, 3161, 3163, 3180, 3182, 3189, 3206, 3213, 3241, 3260
Zero-point energy: 5.411 eV
Entropy at 298.15 K (vibrations below 60 cm^-1 counted as 60): 514.6 J/(mol K)
Rotational constants (GHz): 1.187, 0.209, 0.188